## Geometry (computed, isolated molecules, Å, at the energy minimum)

### c1scc2c1CCN2C[C@H]1CCCCCCS1, C14H21NS2

Rotational constants (GHz): 0.920, 0.171, 0.161

38
C14H21NS2
C -4.14 3.18 1.42
S -3.45 4.57 0.67
C -2.03 3.71 0.18
C -2.12 2.41 0.57
C -3.31 2.11 1.29
C -3.28 0.65 1.67
C -1.78 0.34 1.48
N -1.33 1.27 0.43
C 0.10 1.46 0.32
C 0.81 0.20 -0.17
C 0.19 -0.32 -1.46
C 0.99 -1.33 -2.27
C 1.15 -2.72 -1.66
C 1.95 -2.84 -0.37
C 3.32 -2.15 -0.37
C 3.39 -0.83 0.39
S 2.58 0.62 -0.33
H -5.09 3.25 1.91
H -1.25 4.22 -0.36
H -3.62 0.45 2.68
H -3.88 0.06 0.97
H -1.24 0.54 2.42
H -1.60 -0.69 1.19
H 0.28 2.26 -0.40
H 0.54 1.78 1.28
H 0.76 -0.56 0.62
H -0.80 -0.72 -1.23
H 0.01 0.56 -2.10
H 1.97 -0.91 -2.49
H 0.49 -1.45 -3.23
H 1.64 -3.35 -2.41
H 0.16 -3.16 -1.51
H 2.09 -3.90 -0.17
H 1.36 -2.47 0.48
H 3.66 -1.99 -1.40
H 4.05 -2.81 0.10
H 4.43 -0.51 0.48
H 3.01 -0.96 1.40

### c1scc2c1CCOCC2, C8H10OS

Rotational constants (GHz): 2.684, 0.819, 0.662

20
C8H10OS
C -1.65 0.87 -1.64
S -3.01 -0.16 -1.47
C -2.22 -1.07 -0.26
C -0.97 -0.61 0.01
C -0.63 0.52 -0.80
C 0.69 1.25 -0.74
C 1.30 1.27 0.66
O 2.03 0.11 1.00
C 1.42 -1.13 0.67
C -0.05 -1.22 1.04
H -1.67 1.68 -2.35
H -2.72 -1.91 0.20
H 0.53 2.28 -1.06
H 1.41 0.82 -1.43
H 0.51 1.45 1.40
H 2.02 2.08 0.74
H 1.54 -1.34 -0.40
H 1.99 -1.87 1.22
H -0.32 -2.27 1.16
H -0.20 -0.76 2.02